Electron affinities of radicals (computed, gas phase, 298.15 K, ±2 kJ/mol)

radical	anion	electron affinity (kJ/mol)
C#Cc1cc(C[NH])[nH]n1	C#Cc1cc(C[NH-])[nH]n1	157.2
C#Cc1cc(NC([CH2])=O)n[nH]1	C#Cc1cc(NC([CH2-])=O)n[nH]1	182.0
C#Cc1cc(C[O])n[nH]1	C#Cc1cc(C[O-])n[nH]1	202.7
C#Cc1cc([N]C(C)=O)n[nH]1	C#Cc1cc([N-]C(C)=O)n[nH]1	266.7
C#Cc1cc(S([CH2])(=O)=O)[nH]n1	C#Cc1cc(S([CH2-])(=O)=O)[nH]n1	275.5
[C]#Cc1cc(CN)[nH]n1	[C-]#Cc1cc(CN)[nH]n1	286.3
C#CC1=CC(NC(C)=O)=N[N]1	C#Cc1cc(NC(C)=O)n[n-]1	298.0
C#CC1=CC(Cc2ccccc2)=N[N]1	C#Cc1cc(Cc2ccccc2)n[n-]1	304.6
C#CC1=N[N]C(CN)=C1	C#Cc1cc(CN)[n-]n1	305.4
[C]#Cc1cc(F)[nH]n1	[C-]#Cc1cc(F)[nH]n1	312.6
[C]#Cc1cc(Br)[nH]n1	[C-]#Cc1cc(Br)[nH]n1	316.6
C#CC1=N[N]C(F)=C1	C#Cc1cc(F)[n-]n1	320.2
C#CC1=CC(F)=N[N]1	C#Cc1cc(F)n[n-]1	320.2
C#CC1=CC(CO)=N[N]1	C#Cc1cc(CO)n[n-]1	325.6
[C]#Cc1cc(Cc2ccccc2)n[nH]1	[C-]#Cc1cc(Cc2ccccc2)n[nH]1	327.2
[C]#Cc1cc(C(F)(F)F)[nH]n1	[C-]#Cc1cc(C(F)(F)F)[nH]n1	329.9
C#CC1=CC(Cl)=N[N]1	C#Cc1cc(Cl)n[n-]1	330.1
C#CC1=N[N]C(Br)=C1	C#Cc1cc(Br)[n-]n1	334.7
[C]#Cc1cc(NC(C)=O)n[nH]1	[C-]#Cc1cc(NC(C)=O)n[nH]1	337.7
[C]#Cc1cc(S(C)(=O)=O)[nH]n1	[C-]#Cc1cc(S(C)(=O)=O)[nH]n1	339.6
[C]#Cc1cc(C#N)[nH]n1	[C-]#Cc1cc(C#N)[nH]n1	344.0
[C]#Cc1cc(CO)n[nH]1	[C-]#Cc1cc(CO)n[nH]1	344.6
[C]#Cc1cc(F)n[nH]1	[C-]#Cc1cc(F)n[nH]1	350.6
[C]#Cc1cc(Cl)n[nH]1	[C-]#Cc1cc(Cl)n[nH]1	353.4
C#CC1=N[N]C(C(F)(F)F)=C1	C#Cc1cc(C(F)(F)F)[n-]n1	370.0
C#CC1=CC(C#N)=N[N]1	C#Cc1cc(C#N)n[n-]1	381.5
C#CC1=N[N]C(C#N)=C1	C#Cc1cc(C#N)[n-]n1	381.5
[C]#Cc1cc(C#N)n[nH]1	[C-]#Cc1cc(C#N)n[nH]1	381.6
C#CC1=N[N]C(S(C)(=O)=O)=C1	C#Cc1cc(S(C)(=O)=O)[n-]n1	386.5